Electron affinities of radicals (computed, isolated molecules, 298.15 K, from a machine-learned potential, ±0.5 kcal/mol)

| radical | anion | electron affinity (kcal/mol) |
| --- | --- | --- |
| C#Cc1nccnc1[NH] | C#Cc1nccnc1[NH-] | 58.2 |
| C#Cc1nc([O])n[nH]1 | C#Cc1nc([O-])n[nH]1 | 60.9 |
| C#Cc1nccn1C[O] | C#Cc1nccn1C[O-] | 69.9 |
| C#CC1=NC(O)=N[N]1 | C#Cc1nc(O)n[n-]1 | 75.7 |
| [C]#Cc1nccn1CO | [C-]#Cc1nccn1CO | 81.1 |
| [C]#Cc1nccnc1N | [C-]#Cc1nccnc1N | 81.2 |
| [C]#Cc1nc(O)n[nH]1 | [C-]#Cc1nc(O)n[nH]1 | 87.7 |